**Computed vibrations (gas phase, harmonic)**

COC(=O)c1cc2c(c3cccnc13)C[C@@H](SC)C2, C15H15NO2S:

Frequencies (harmonic, cm-1): 30, 40, 56, 73, 84, 112, 129, 147, 155, 180, 194, 209, 220, 249, 275, 326, 335, 361, 393, 448, 456, 493, 500, 534, 567, 626, 640, 667, 726, 746, 763, 778, 806, 823, 833, 842, 910, 926, 946, 963, 966, 975, 979, 987, 998, 1023, 1056, 1065, 1082, 1106, 1155, 1165, 1183, 1190, 1212, 1222, 1238, 1252, 1276, 1280, 1300, 1333, 1338, 1359, 1374, 1400, 1422, 1443, 1476, 1479, 1486, 1492, 1493, 1496, 1504, 1506, 1539, 1625, 1634, 1659, 1776, 3018, 3029, 3040, 3044, 3064, 3094, 3096, 3128, 3146, 3147, 3164, 3180, 3186, 3188, 3209
Zero-point energy: 169.9 kcal/mol
Entropy at 298.15 K (vibrations below 60 cm^-1 counted as 60): 564.8 J/(mol K)
Rotational constants (GHz): 0.627, 0.190, 0.151

COC(=O)c1cc2c(o1)N[C@@H](N(CO)c1nnns1)C2, C10H11N5O4S:

Frequencies (harmonic, cm-1): 21, 44, 55, 70, 82, 97, 106, 120, 143, 157, 182, 231, 248, 261, 290, 304, 322, 334, 376, 417, 482, 527, 541, 558, 592, 601, 609, 647, 671, 684, 696, 730, 738, 766, 771, 815, 858, 869, 872, 939, 951, 1004, 1011, 1014, 1051, 1059, 1082, 1095, 1129, 1154, 1186, 1190, 1202, 1210, 1226, 1277, 1288, 1315, 1322, 1334, 1346, 1367, 1409, 1417, 1437, 1440, 1478, 1493, 1496, 1497, 1507, 1510, 1529, 1572, 1669, 1789, 3052, 3061, 3066, 3082, 3118, 3143, 3148, 3180, 3271, 3560, 3774
Zero-point energy: 143.4 kcal/mol
Entropy at 298.15 K (vibrations below 60 cm^-1 counted as 60): 573.6 J/(mol K)
Rotational constants (GHz): 0.718, 0.155, 0.141

COC(=O)c1cc2ccccc2cc1Cc1nc2cccnc2o1, C19H14N2O3:

Frequencies (harmonic, cm-1): 16, 23, 33, 61, 74, 110, 121, 135, 154, 170, 203, 247, 256, 271, 292, 314, 325, 346, 389, 419, 435, 451, 484, 509, 520, 538, 590, 601, 602, 636, 650, 662, 672, 732, 750, 772, 777, 792, 796, 809, 813, 846, 863, 868, 904, 916, 918, 932, 950, 963, 976, 979, 988, 993, 999, 1039, 1055, 1098, 1129, 1157, 1164, 1180, 1185, 1198, 1216, 1226, 1234, 1245, 1270, 1275, 1297, 1308, 1325, 1353, 1367, 1392, 1414, 1427, 1440, 1462, 1477, 1485, 1496, 1505, 1507, 1508, 1544, 1608, 1621, 1644, 1652, 1663, 1682, 1769, 3054, 3065, 3115, 3147, 3168, 3176, 3180, 3180, 3190, 3195, 3205, 3207, 3208, 3218
Zero-point energy: 183.8 kcal/mol
Entropy at 298.15 K (vibrations below 60 cm^-1 counted as 60): 586.2 J/(mol K)
Rotational constants (GHz): 0.488, 0.135, 0.121